Computed isomers of C9H14N6O7 (gas phase, 298.15 K, ±1.3 kJ/mol):

isomer: relative enthalpy (kJ/mol)
- CC(=O)N[C@@H](O)ONC[C@H](CC(=O)O)OC(=O)n1ncnn1: 9.5
- CC(=O)N[C@@H](O)ONC[C@@H](CC(=O)O)OC(=O)n1ncnn1: 0.0